Proton affinities of C=CN(C)CC(F)F, calculated (isolated molecules, 298.15 K, from a machine-learned potential, ±0.5 kcal/mol)

| ion formed | atom | proton affinity (kcal/mol) |
| --- | --- | --- |
| C=C[NH+](C)CC(F)F | N | 213.2 |